Heats of reaction, calculated (gas phase, 298.15 K, from a machine-learned potential, ±0.8 kcal/mol)

reaction                                                                         ΔH (kcal/mol)  ΔG (kcal/mol)  log10 K
CC(=O)Oc1ccncc1C(N)=O + ClCl = CC(=O)Oc1cc(Cl)ncc1C(N)=O + Cl                    -30.2          -29.7          21.8
CC(=O)Oc1ccncc1C(N)=O + O[N+](=O)[O-] = CC(=O)Oc1c(C(N)=O)cncc1[N+](=O)[O-] + O  -23.1          -21.6          15.8
CC(=O)Oc1ccncc1C(N)=O + ClCl = CC(=O)Oc1ccnc(Cl)c1C(N)=O + Cl                    -27.5          -27.2          20.0
CC(=O)Oc1ccncc1C(N)=O + ClCl = NC(=O)c1cnccc1OC(=O)CCl + Cl                      -22.9          -22.0          16.1
CC(=O)Oc1ccncc1C(N)=O + O = CC(=O)O + NC(=O)c1cnccc1O                            -10.9          -12.6          9.2
CC(=O)Oc1ccncc1C(N)=O + O = CC(=O)Oc1ccncc1C(=O)O + N                            1.7            1.8            -1.3
CC(=O)Oc1ccncc1C(N)=O + C = CC(=O)Oc1ccncc1C + NC=O                              7.3            3.6            -2.6
CC(=O)Oc1ccncc1C(N)=O + O[N+](=O)[O-] = CC(=O)Oc1cc([N+](=O)[O-])ncc1C(N)=O + O  -26.0          -25.1          18.4
CC(=O)Oc1ccncc1C=O + ClCl = CC(=O)Oc1cc(Cl)ncc1C=O + Cl                          -30.1          -29.5          21.6
CC(=O)Oc1ccncc1C=O + NO = CC(=O)Oc1ccncc1C=NO + O                                -12.7          -11.6          8.5
CC(=O)Oc1ccncc1C=O + C#N = CC(=O)Oc1ccncc1C(O)C#N                                -12.8          -0.9           0.7
CC(=O)Oc1ccncc1C=O + ClCl = CC(=O)Oc1c(Cl)cncc1C=O + Cl                          -26.4          -25.9          19.0
CC(=O)Oc1ccncc1C=O + C = CC + O=COc1ccncc1C=O                                    11.6           11.0           -8.0
CC(=O)Oc1ccncc1C=O + CO = COC(O)c1cnccc1OC(C)=O                                  -11.3          2.0            -1.4
CC(=O)Oc1ccncc1C=O + [H][H] = CC(=O)Oc1ccncc1CO                                  -17.3          -8.7           6.4
CC(=O)Oc1ccncc1C=O + CN = CN=Cc1cnccc1OC(C)=O + O                                -6.1           -4.8           3.5
CC(=O)Oc1ccncc1CO + ClCl = CC(=O)Oc1ccncc1C(O)Cl + Cl                            -30.4          -30.0          22.0
CC(=O)Oc1ccncc1CO + O[N+](=O)[O-] = CC(=O)Oc1c(CO)cncc1[N+](=O)[O-] + O          -24.3          -22.7          16.6
CC(=O)Oc1ccncc1CO + C = CC + O=COc1ccncc1CO                                      10.9           10.7           -7.9
CC(=O)Oc1ccncc1CO + ClCl = CC(=O)Oc1c(Cl)cncc1CO + Cl                            -27.0          -26.6          19.5
CC(=O)Oc1ccncc1CO = CC(=O)Oc1ccncc1C=O + [H][H]                                  17.3           8.7            -6.4
CC(=O)Oc1ccncc1CO + ClCl = O=C(CCl)Oc1ccncc1CO + Cl                              -21.8          -20.7          15.2
CC(=O)Oc1ccncc1CO + O[N+](=O)[O-] = CC(=O)Oc1ccnc([N+](=O)[O-])c1CO + O          -26.1          -24.8          18.2
CC(=O)Oc1ccncc1CO + ClCl = CC(=O)Oc1cc(Cl)ncc1CO + Cl                            -30.2          -29.7          21.8
CC(=O)Oc1ccncc1N(C)C + C = CC + CN(C)c1cnccc1OC=O                                10.7           10.4           -7.7
CC(=O)Oc1ccncc1N(C)C + ClCl = CC(=O)Oc1c(Cl)cncc1N(C)C + Cl                      -27.6          -27.1          19.9
CC(=O)Oc1ccncc1N(C)C + ClCl = CC(=O)Oc1ccncc1N(C)CCl + Cl                        -33.2          -32.8          24.0
CC(=O)Oc1ccncc1N(C)C + ClCl = CC(=O)Oc1ccnc(Cl)c1N(C)C + Cl                      -28.8          -28.2          20.7
CC(=O)Oc1ccncc1N(C)C + O[N+](=O)[O-] = CC(=O)Oc1c(N(C)C)cncc1[N+](=O)[O-] + O    -24.7          -22.9          16.8
CC(=O)Oc1ccncc1N(C)C + O[N+](=O)[O-] = CC(=O)Oc1ccnc([N+](=O)[O-])c1N(C)C + O    -25.7          -24.4          17.9
CC(=O)Oc1ccncc1N(C)C + ClCl = CN(C)c1cnccc1OC(=O)CCl + Cl                        -22.8          -21.6          15.9
CC(=O)Oc1ccncc1N(C)C + O = CC(=O)O + CN(C)c1cnccc1O                              -6.2           -7.6           5.6